Tautomers (calculated, gas phase, 298.15 K, ±0.4 kcal/mol):

tautomer A: tautomer B | ΔH (A to B) (kcal/mol) | ΔG (A to B) (kcal/mol)
O=C(O)c1cc[nH]n1: OC(O)=C1C=CN=N1 | 31.0 | 31.1
O=C(O)c1cc[nH]n1: O=C(O)c1ccn[nH]1 | -1.2 | -1.3
O=C(O)c1cc[nH]n1: O=C(O)C1C=CN=N1 | 31.5 | 31.2